**Calculated enthalpies of isomers (isolated molecules, 298.15 K, ±0.011 eV)**

**C8H13NO4**

| isomer | relative enthalpy (eV) |
| --- | --- |
| CC(=O)N/C(O)=C/C(=O)CCCO | 0.078 |
| CC(=O)N/C(O)=C\C(=O)CCCO | 0.000 |

**C14H18N2O3S2**

| isomer | relative enthalpy (eV) |
| --- | --- |
| C[C@H]1OC[C@@H](S(C)(=O)=O)[C@H]1C#Cn1cnc2c1SCCC2 | 0.160 |
| C[C@H]1OC[C@H](S(C)(=O)=O)[C@@H]1C#Cn1cnc2c1SCCC2 | 0.089 |
| C[C@H]1OC[C@H](S(C)(=O)=O)[C@H]1C#Cn1cnc2c1SCCC2 | 0.058 |
| C[C@H]1OC[C@@H](S(C)(=O)=O)[C@@H]1C#Cn1cnc2c1SCCC2 | 0.000 |

**C16H24N2**

| isomer | relative enthalpy (eV) |
| --- | --- |
| Cc1ncccc1NC[C@@H]1C[C@@H]2CCCC[C@@H]2C1 | 0.114 |
| Cc1ncccc1NC[C@H]1C[C@@H]2CCCC[C@@H]2C1 | 0.031 |
| Cc1ncccc1NCC1C[C@H]2CCCC[C@@H]2C1 | 0.000 |

**C11H10FNO3**

| isomer | relative enthalpy (eV) |
| --- | --- |
| C=C(CO/C=C/c1ccc(F)cc1)[N+](=O)[O-] | 0.016 |
| C=C(CO/C=C\c1ccc(F)cc1)[N+](=O)[O-] | 0.000 |

**C11H15N3**

| isomer | relative enthalpy (eV) |
| --- | --- |
| c1cnc2c(n1)C[C@H]1CCCC[C@H]1N2 | 0.089 |
| c1cnc2c(n1)C[C@H]1CCCC[C@@H]1N2 | 0.000 |

**C15H16N4O3S**

| isomer | relative enthalpy (eV) |
| --- | --- |
| COC(=O)[C@H]1Cc2[nH]cc(C(=O)Nc3cccnn3)c2[C@@H]1SC | 0.016 |
| COC(=O)[C@H]1Cc2[nH]cc(C(=O)Nc3cccnn3)c2[C@H]1SC | 0.000 |

**C9H9BrO**

| isomer | relative enthalpy (eV) |
| --- | --- |
| C/C(=C/Br)Oc1ccccc1 | 0.011 |
| C/C(=C\Br)Oc1ccccc1 | 0.000 |

**C8H14BNO7**

| isomer | relative enthalpy (eV) |
| --- | --- |
| COC(=O)[C@]1(B(O)OC(N)=O)CCCO[C@@H]1O | 0.019 |
| COC(=O)[C@]1(B(O)OC(N)=O)CCCO[C@H]1O | 0.000 |